# Conformers, calculated (isolated molecules, atoms numbered as in the SMILES, hydrogens last, ±0.4 kJ/mol)

## C#C[C@@]1(Cl)CCCC[C@@]2([P@](C)CB(O)O)C[C@@H]3CCNC[C@@]321

conformer	shape	ΔE (kJ/mol)
1	C8-C9-P10-C11 72°; C9-P10-C12-B13 -177°; P10-C12-B13-O14 32°; C12-B13-O14-H37 -4°; C12-B13-O15-H38 -178°	0.0
2	C8-C9-P10-C11 69°; C9-P10-C12-B13 -176°; P10-C12-B13-O14 29°; C12-B13-O14-H37 -3°; C12-B13-O15-H38 0°	8.4
3	C8-C9-P10-C11 139°; C9-P10-C12-B13 172°; P10-C12-B13-O14 93°; C12-B13-O14-H37 -178°; C12-B13-O15-H38 1°	13.0
4	C8-C9-P10-C11 65°; C9-P10-C12-B13 177°; P10-C12-B13-O14 33°; C12-B13-O14-H37 -4°; C12-B13-O15-H38 0°	15.2
5	C8-C9-P10-C11 62°; C9-P10-C12-B13 -83°; P10-C12-B13-O14 144°; C12-B13-O14-H37 -3°; C12-B13-O15-H38 -179°	15.6

## COS(=O)(=O)c1cccc(N)c1

conformer	shape	ΔE (kJ/mol)
1	C1-O2-S3-O4 174°; O2-S3-C6-C7 104°; C9-C10-N11-H19 27°	0.0
2	C1-O2-S3-O4 -174°; O2-S3-C6-C7 72°; C9-C10-N11-H19 26°	0.3
3	C1-O2-S3-O4 66°; O2-S3-C6-C7 89°; C9-C10-N11-H19 27°	5.2
4	C1-O2-S3-O4 -67°; O2-S3-C6-C7 -88°; C9-C10-N11-H19 27°	5.7

## FC(F)N1c2ccccc2N[C@@H]1F

conformer	shape	ΔE (kJ/mol)
1	F1-C2-N4-C5 -62°	0.0
2	F1-C2-N4-C5 75°	1.3
3	F1-C2-N4-C5 160°	2.2
4	F1-C2-N4-C5 -56°	5.9
5	F1-C2-N4-C5 83°	8.8

## CC(C)(C)n1c(CCO)cc(C=O)c1CCO

conformer	shape	ΔE (kJ/mol)
1	C1-C2-N5-C6 -11°; N5-C6-C7-C8 -76°; C6-C7-C8-O9 -60°; C7-C8-O9-H31 47°; C10-C11-C12-O13 176°; hydrogen bond O17-H···O13 2.22 Å	0.0
2	C1-C2-N5-C6 109°; N5-C6-C7-C8 167°; C6-C7-C8-O9 -67°; C7-C8-O9-H31 54°; C10-C11-C12-O13 175°; hydrogen bond O17-H···O13 2.26 Å	4.1
3	C1-C2-N5-C6 135°; N5-C6-C7-C8 81°; C6-C7-C8-O9 -176°; C7-C8-O9-H31 -173°; C10-C11-C12-O13 -175°; hydrogen bond O17-H···O13 1.89 Å	4.9
4	C1-C2-N5-C6 175°; N5-C6-C7-C8 103°; C6-C7-C8-O9 72°; C7-C8-O9-H31 -164°; C10-C11-C12-O13 164°; hydrogen bond O17-H···O13 1.94 Å	10.3
5	C1-C2-N5-C6 -61°; N5-C6-C7-C8 105°; C6-C7-C8-O9 -177°; C7-C8-O9-H31 -175°; C10-C11-C12-O13 173°	10.6